**Enthalpies of isomers of C7H12ClNO (computed, gas phase, 298.15 K, ±0.009 eV)**

isomer,relative enthalpy (eV)
NC[C@H]1C[C@H](Cl)CCC1=O,0.000
NC[C@H]1C[C@@H](Cl)CCC1=O,0.038